## Computed geometry (gas phase, Å, at the energy minimum)

28
C14H12O2
H -2.75 -2.15 -0.91
H 1.87 -1.37 -0.32
H 2.26 1.98 3.24
H 2.51 0.83 -3.94
H -1.07 -2.03 -1.46
H -2.17 -0.68 -1.69
C 1.57 -0.60 -1.01
O 1.69 1.90 1.07
H -0.81 1.78 -1.41
C 1.93 0.64 -3.04
C -2.27 -1.23 1.47
C -0.81 0.04 2.87
C 0.80 1.41 -2.77
C -1.51 -0.93 0.34
O 1.53 1.35 3.23
C -0.03 0.37 1.75
H -2.53 -1.00 3.58
H 3.19 -0.96 -2.37
H 0.51 2.19 -3.45
C 1.14 1.27 1.94
C -1.93 -0.76 2.72
C -0.37 -0.11 0.48
C 0.44 0.17 -0.73
C 2.31 -0.36 -2.16
H -0.52 0.42 3.84
C -1.90 -1.48 -1.00
C 0.06 1.17 -1.62
H -3.15 -1.86 1.35

Structure: Cc1cccc(C(=O)O)c1-c1ccccc1

34
C10H17BrF3NOS
H 1.16 0.57 -1.06
N 1.65 -0.49 1.50
C 0.28 -1.29 -0.37
C -0.78 0.41 -1.99
H -0.86 0.51 2.30
H 2.78 -1.80 0.29
H 1.20 1.04 2.87
O -2.82 1.31 1.02
H 2.28 -2.48 1.86
H -0.69 -1.75 -0.50
Br -0.57 -2.26 2.20
H 1.39 -0.56 3.60
H -2.57 1.42 -1.37
H -3.08 0.87 1.83
H -1.10 2.14 -0.75
H 2.81 0.34 3.02
C 0.35 -0.72 1.04
C 0.52 -0.22 -1.44
S -1.76 -0.95 -2.72
C -0.56 0.48 1.26
C -1.82 0.51 0.39
H 0.01 1.39 1.06
H -2.21 -0.51 0.25
H -2.80 -0.18 -3.08
F -1.46 1.96 -3.65
C -0.39 1.38 -3.10
H 1.04 -0.67 -2.28
H 3.56 -1.25 1.77
C -1.59 1.19 -0.95
F 0.38 2.37 -2.63
C 1.76 0.11 2.82
H 0.99 -2.10 -0.47
C 2.61 -1.57 1.34
F 0.30 0.80 -4.08

Structure: CN(C)[C@]1(Br)CC[C@](S)(C(F)(F)F)C[C@H](O)C1

34
C10H17BrF3NOS
H 0.98 1.42 -0.15
C -1.26 -0.75 -1.05
C 0.10 -1.21 -0.55
C 0.05 1.60 0.40
H -2.02 1.91 0.04
H -1.30 0.27 1.44
H 3.57 -1.96 0.83
N 1.81 -0.90 1.14
C 2.26 -0.51 2.48
H 0.88 -0.78 -1.18
H -0.98 2.75 -1.10
H 0.16 -2.29 -0.66
F -2.92 2.13 -2.64
H 0.11 0.71 2.35
C 0.44 -0.84 0.90
O 0.19 2.76 1.22
H 2.05 0.53 2.68
F -3.68 0.65 -1.28
Br -0.57 -2.32 2.05
H -1.57 -1.41 -1.86
H 1.79 -1.14 3.25
C -1.12 1.81 -0.56
F -2.96 0.05 -3.22
C 2.50 -2.09 0.67
H -0.34 -0.14 -3.61
H 2.33 -2.25 -0.38
S -0.10 0.98 -2.91
C -1.33 0.69 -1.60
H -2.02 -0.87 -0.26
C -2.73 0.89 -2.20
H 2.17 -2.98 1.22
H 3.34 -0.65 2.52
H 0.38 3.51 0.66
C -0.22 0.44 1.36

Structure: CN(C)[C@]1(Br)CC[C@@](S)(C(F)(F)F)C[C@@H](O)C1

17
C5H8O3S
O -0.73 0.75 2.62
C 0.08 1.00 1.49
H 1.12 1.03 1.84
O -2.49 0.13 0.41
H -1.63 0.66 2.29
O -1.40 -0.43 -1.46
C -1.46 -0.11 -0.15
H 0.11 -1.06 0.91
H 0.87 1.11 -1.07
S 2.51 -0.51 -0.69
H 2.23 -1.76 -0.32
C -0.06 -0.09 0.44
H -0.15 1.97 1.04
C -0.04 -0.68 -1.85
H 0.10 -0.30 -2.86
H 0.15 -1.75 -1.83
C 0.80 0.05 -0.80

Structure: O=C1OC[C@H](S)[C@H]1CO

15
C5F6N2O2
C 0.60 -0.47 -2.16
F 1.26 -0.08 -3.25
C -1.70 -0.25 1.09
F -2.40 -1.11 1.81
C 0.96 0.38 -1.01
F -2.15 -0.27 -0.16
F 0.20 -0.59 2.40
F -1.87 0.97 1.59
N 1.25 1.41 0.91
C 0.64 0.33 0.31
C -0.20 -0.61 1.12
O 1.75 1.44 -1.21
O -0.16 -1.36 -2.15
F -0.07 -1.87 0.66
N 1.90 2.07 0.06

Structure: O=C(F)c1onnc1C(F)(F)C(F)(F)F

32
C12H18N2
C 1.82 -0.54 0.02
C 2.58 0.16 -1.10
H -2.63 -1.24 1.46
H -2.15 -1.78 -0.13
H 3.25 -2.17 0.06
C -2.49 0.31 0.01
H 1.86 -0.53 2.20
C -2.01 -0.98 0.60
C -0.54 -0.90 0.99
H 2.03 1.08 1.48
C -1.61 1.26 -0.48
C -2.19 2.42 -1.01
H 2.21 -0.15 -2.08
C 2.29 0.02 1.36
N -4.34 1.74 -0.59
N -3.49 2.66 -1.07
C 0.30 -0.36 -0.17
H -0.19 -1.88 1.31
H 2.50 1.25 -1.04
H 0.29 1.43 -1.40
H -4.60 -0.07 0.29
H 0.03 -0.95 -1.06
H 0.29 1.74 0.33
H 3.38 -0.06 1.44
H 1.69 -2.60 0.76
H -1.56 3.21 -1.41
H 1.87 -2.46 -1.00
H -0.43 -0.22 1.85
H 3.64 -0.09 -1.05
C 2.17 -2.03 -0.04
C -0.12 1.08 -0.45
C -3.85 0.62 -0.08

Structure: CC(C)(C)[C@H]1CCc2cnncc2C1